# Bond dissociation enthalpy by substituent (calculated, isolated molecules, 298.15 K, from a machine-learned potential, ±0.02 eV)

substituent: molecule, product, bond dissociation enthalpy (eV)
vinyl: C=Cc1cncc(C(C)=O)c1, C=Cc1[c]ncc(C(C)=O)c1 + [H], 4.620
benzyl: CC(=O)c1cncc(Cc2ccccc2)c1, CC(=O)c1cn[c]c(Cc2ccccc2)c1 + [H], 4.654
acetoxy: CC(=O)Oc1cncc(C(C)=O)c1, CC(=O)Oc1[c]ncc(C(C)=O)c1 + [H], 4.688
carboxy: CC(=O)c1cncc(C(=O)O)c1, CC(=O)c1cn[c]c(C(=O)O)c1 + [H], 4.709
hydroxy: CC(=O)c1cncc(O)c1, CC(=O)c1cn[c]c(O)c1 + [H], 4.627
methoxy: COc1cncc(C(C)=O)c1, COc1[c]ncc(C(C)=O)c1 + [H], 4.629
cyclopropyl: CC(=O)c1cncc(C2CC2)c1, CC(=O)c1cn[c]c(C2CC2)c1 + [H], 4.620
amino: CC(=O)c1cncc(N)c1, CC(=O)c1cn[c]c(N)c1 + [H], 4.621